**Computed bond lengths and angles (gas phase, atoms numbered as in the SMILES, hydrogens last)**

C=C[C@@H](N/C=C/[N+](=O)[O-])C(F)(F)F

bond: length (Å)
C1=C2: 1.329
C2-C3: 1.509
C3-N4: 1.437
N4-C5: 1.354
C5=C6: 1.344
C6-N7: 1.434
N7=O8: 1.227
N7-O9: 1.227
C3-C10: 1.523
C10-F11: 1.332
C10-F12: 1.339
C10-F13: 1.332
C1-H14: 1.079
C1-H15: 1.081
C2-H16: 1.082
C3-H17: 1.094
N4-H18: 1.004
C5-H19: 1.081
C6-H20: 1.075

angle: value (degrees)
C1-C2-C3: 123.9
C2-C3-N4: 115.3
C2-C3-C10: 111.0
N4-C3-C10: 107.7
C3-N4-C5: 123.1
N4-C5-C6: 126.0
C5-C6-N7: 118.7
C6-N7-O8: 119.5
C6-N7-O9: 116.1
O8-N7-O9: 124.4
C3-C10-F11: 111.0
C3-C10-F12: 111.0
C3-C10-F13: 111.5
F11-C10-F12: 107.9

C=C[C@@H](N/C=C/[N+](=O)[O-])S(C)(=O)=O

bond: length (Å)
C1=C2: 1.330
C2-C3: 1.498
C3-N4: 1.443
N4-C5: 1.359
C5=C6: 1.343
C6-N7: 1.436
N7=O8: 1.227
N7-O9: 1.227
C3-S10: 1.810
S10-C11: 1.764
S10=O12: 1.429
S10=O13: 1.437
C1-H14: 1.082
C1-H15: 1.080
C2-H16: 1.083
C3-H17: 1.092
N4-H18: 1.008
C5-H19: 1.081
C6-H20: 1.074
C11-H21: 1.086
C11-H22: 1.086
C11-H23: 1.088

angle: value (degrees)
C1-C2-C3: 122.6
C2-C3-N4: 114.3
C2-C3-S10: 109.2
N4-C3-S10: 106.3
C3-N4-C5: 122.0
N4-C5-C6: 126.0
C5-C6-N7: 118.7
C6-N7-O8: 119.5
C6-N7-O9: 116.0
O8-N7-O9: 124.4
C3-S10-C11: 103.5
C3-S10-O12: 108.2
C3-S10-O13: 105.8
C11-S10-O12: 108.8

C=C[C@@H](N/C=C\[N+](=O)[O-])S(C)(=O)=O

bond: length (Å)
C1=C2: 1.331
C2-C3: 1.497
C3-N4: 1.425
N4-C5: 1.348
C5=C6: 1.354
C6-N7: 1.416
N7=O8: 1.246
N7-O9: 1.223
C3-S10: 1.826
S10-C11: 1.764
S10=O12: 1.435
S10=O13: 1.434
C1-H14: 1.081
C1-H15: 1.079
C2-H16: 1.082
C3-H17: 1.095
N4-H18: 1.011
C5-H19: 1.081
C6-H20: 1.073
C11-H21: 1.087
C11-H22: 1.088
C11-H23: 1.086

angle: value (degrees)
C1-C2-C3: 124.7
C2-C3-N4: 113.7
C2-C3-S10: 110.3
N4-C3-S10: 111.0
C3-N4-C5: 123.0
N4-C5-C6: 127.0
C5-C6-N7: 122.8
C6-N7-O8: 118.9
C6-N7-O9: 117.9
O8-N7-O9: 123.2
C3-S10-C11: 104.2
C3-S10-O12: 106.3
C3-S10-O13: 107.3
C11-S10-O12: 108.4

C=C[C@@H](N/C=C\[N+](=O)[O-])c1ccc(C)cc1

bond: length (Å)
C1=C2: 1.331
C2-C3: 1.505
C3-N4: 1.456
N4-C5: 1.337
C5=C6: 1.360
C6-N7: 1.410
N7=O8: 1.245
N7-O9: 1.226
C3-C10: 1.514
C10:C11: 1.389
C11:C12: 1.393
C12:C13: 1.391
C13-C14: 1.502
C13:C15: 1.398
C15:C16: 1.386
C16:C10: 1.396
C1-H17: 1.080
C1-H18: 1.081
C2-H19: 1.083
C3-H20: 1.096
N4-H21: 1.011
C5-H22: 1.082
C6-H23: 1.073
C11-H24: 1.083
C12-H25: 1.082
C14-H26: 1.089
C14-H27: 1.088
C14-H28: 1.091
C15-H29: 1.082
C16-H30: 1.082

angle: value (degrees)
C1-C2-C3: 126.0
C2-C3-N4: 110.3
C2-C3-C10: 111.0
N4-C3-C10: 111.5
C3-N4-C5: 124.4
N4-C5-C6: 127.7
C5-C6-N7: 123.0
C6-N7-O8: 118.9
C6-N7-O9: 118.0
O8-N7-O9: 123.1
C3-C10-C11: 120.6
C3-C10-C16: 120.5
C11-C10-C16: 118.9
C10-C11-C12: 120.6